Conformers, computed (gas phase, atoms numbered as in the SMILES, hydrogens last, machine-learned potential, ±0.4 kJ/mol)

**CN(/C=C\[C@@H]1CO1)C[C@@H]1CO1**

conformer: shape | energy above the lowest (kJ/mol)
1: C1-N2-C3-C4 174°; C3-C4-C5-C6 175°; C1-N2-C8-C9 -83°; N2-C8-C9-C10 149° | 0.00
2: C1-N2-C3-C4 -170°; C3-C4-C5-C6 144°; C1-N2-C8-C9 78°; N2-C8-C9-C10 19° | 2.99
3: C1-N2-C3-C4 -4°; C3-C4-C5-C6 143°; C1-N2-C8-C9 -64°; N2-C8-C9-C10 152° | 4.70
4: C1-N2-C3-C4 -152°; C3-C4-C5-C6 133°; C1-N2-C8-C9 -59°; N2-C8-C9-C10 155° | 5.43
5: C1-N2-C3-C4 -1°; C3-C4-C5-C6 136°; C1-N2-C8-C9 -74°; N2-C8-C9-C10 -97° | 6.77

**CN(/C=C\[C@@H]1CO1)C[C@H]1CO1**

1: C1-N2-C3-C4 -177°; C3-C4-C5-C6 165°; C1-N2-C8-C9 -95°; N2-C8-C9-C10 -22° | 0.00
2: C1-N2-C3-C4 171°; C3-C4-C5-C6 158°; C1-N2-C8-C9 -84°; N2-C8-C9-C10 -19° | 0.47
3: C1-N2-C3-C4 0°; C3-C4-C5-C6 173°; C1-N2-C8-C9 70°; N2-C8-C9-C10 -149° | 2.40
4: C1-N2-C3-C4 -165°; C3-C4-C5-C6 146°; C1-N2-C8-C9 68°; N2-C8-C9-C10 -150° | 2.49
5: C1-N2-C3-C4 -156°; C3-C4-C5-C6 -145°; C1-N2-C8-C9 71°; N2-C8-C9-C10 -154° | 5.61

**O=C[C@@H](/C=C/OC(F)(F)F)c1ccc(Cl)cc1**

1: O1-C2-C3-C4 -3°; C2-C3-C4-C5 138°; C4-C5-O6-C7 169°; C5-O6-C7-F8 61°; C2-C3-C11-C12 -57° | 0.00
2: O1-C2-C3-C4 -2°; C2-C3-C4-C5 137°; C4-C5-O6-C7 -167°; C5-O6-C7-F8 -59°; C2-C3-C11-C12 127° | 0.32
3: O1-C2-C3-C4 -9°; C2-C3-C4-C5 -124°; C4-C5-O6-C7 180°; C5-O6-C7-F8 -180°; C2-C3-C11-C12 -52° | 3.03
4: O1-C2-C3-C4 -10°; C2-C3-C4-C5 -127°; C4-C5-O6-C7 169°; C5-O6-C7-F8 180°; C2-C3-C11-C12 -56° | 3.07

**CS(=O)(=O)c1coc(F)n1**

conformer: shape; energy above the lowest (kJ/mol)
1: C1-S2-C5-C6 122°; 0.00
2: C1-S2-C5-C6 180°; 11.16

**[SiH3]c1ccnc(-c2ccco2)n1**

1: N5-C6-C7-C8 0°; 0.00
2: N5-C6-C7-C8 180°; 0.33

**CSc1cc([C@@H](O)F)ccc1C(C)=O**

conformer: shape | energy above the lowest (kJ/mol)
1: C1-S2-C3-C4 102°; C4-C5-C6-O7 28°; C5-C6-O7-H20 -171°; C10-C11-C12-C13 94° | 0.00
2: C1-S2-C3-C4 118°; C4-C5-C6-O7 43°; C5-C6-O7-H20 46°; C10-C11-C12-C13 132° | 0.18
3: C1-S2-C3-C4 102°; C4-C5-C6-O7 173°; C5-C6-O7-H20 -176°; C10-C11-C12-C13 91° | 0.59
4: C1-S2-C3-C4 112°; C4-C5-C6-O7 41°; C5-C6-O7-H20 46°; C10-C11-C12-C13 123° | 0.77